Computed conformers (gas phase, atoms numbered as in the SMILES, hydrogens last, from a machine-learned potential, ±0.004 eV)

CC#C[C@]1(Cl)[C@]2(F)C[C@]2(F)[C@@]1(CC(=O)OCN)C(=O)c1c[nH]nn1:

| conformer | shape | energy above the lowest (eV) |
| --- | --- | --- |
| 1 | C9-C11-C12-C13 83°; C11-C12-C13-O14 156°; C12-C13-O15-C16 169°; C13-O15-C16-N17 -73°; O15-C16-N17-H34 67° | 0.000 |
| 2 | C9-C11-C12-C13 59°; C11-C12-C13-O14 -123°; C12-C13-O15-C16 -169°; C13-O15-C16-N17 161°; O15-C16-N17-H34 -59° | 0.021 |
| 3 | C9-C11-C12-C13 75°; C11-C12-C13-O14 162°; C12-C13-O15-C16 -179°; C13-O15-C16-N17 73°; O15-C16-N17-H34 59° | 0.026 |
| 4 | C9-C11-C12-C13 73°; C11-C12-C13-O14 -8°; C12-C13-O15-C16 -180°; C13-O15-C16-N17 177°; O15-C16-N17-H34 61° | 0.065 |
| 5 | C9-C11-C12-C13 76°; C11-C12-C13-O14 174°; C12-C13-O15-C16 172°; C13-O15-C16-N17 -169°; O15-C16-N17-H34 -63° | 0.079 |

CC#CC1(OC)CCSCC1:

| conformer | shape | energy above the lowest (eV) |
| --- | --- | --- |
| 1 | C3-C4-O5-C6 59°; C3 on C4 axial; O5 on C4 equatorial | 0.000 |
| 2 | C3-C4-O5-C6 -61° | 0.197 |
| 3 | C3-C4-O5-C6 -55° | 0.285 |

CC#C[C@]12C[C@H](Cl)OC[C@H]([N+](=O)[O-])[C@]1(OC)CSCN2:

| conformer | shape | energy above the lowest (eV) |
| --- | --- | --- |
| 1 | C9-C10-N11-O12 -42°; C10-C14-O15-C16 -75°; C3 on C4 axial; C5 on C4 equatorial; C10 on C14 equatorial; O15 on C14 axial | 0.000 |
| 2 | C9-C10-N11-O12 138°; C10-C14-O15-C16 -75°; C3 on C4 axial; C5 on C4 equatorial; C10 on C14 equatorial; O15 on C14 axial | 0.003 |
| 3 | C9-C10-N11-O12 -29°; C10-C14-O15-C16 -76°; C3 on C4 axial; C5 on C4 equatorial; C10 on C14 equatorial; O15 on C14 axial | 0.150 |
| 4 | C9-C10-N11-O12 -19°; C10-C14-O15-C16 -73°; C3 on C4 axial; C5 on C4 equatorial; C10 on C14 equatorial; O15 on C14 axial | 0.185 |
| 5 | C9-C10-N11-O12 -46°; C10-C14-O15-C16 -75°; C3 on C4 axial; C5 on C4 equatorial; C10 on C14 equatorial; O15 on C14 axial | 0.259 |

CC#C[C@]12C[C@H](Cl)OC[C@H]([N+](=O)[O-])[C@@]1(OC)CSCN2:

| conformer | shape | energy above the lowest (eV) |
| --- | --- | --- |
| 1 | C9-C10-N11-O12 151°; C10-C14-O15-C16 103°; C3 on C4 axial; C5 on C4 equatorial; C10 on C14 axial; O15 on C14 equatorial | 0.000 |
| 2 | C9-C10-N11-O12 -34°; C10-C14-O15-C16 -74°; C3 on C4 axial; C5 on C4 equatorial; C10 on C14 axial; O15 on C14 equatorial | 0.201 |

CC#C[C@]12C[C@H](Cl)OC[C@@H]([N+](=O)[O-])[C@]1(OC)CSCN2:

| conformer | shape | energy above the lowest (eV) |
| --- | --- | --- |
| 1 | C9-C10-N11-O12 46°; C10-C14-O15-C16 -84°; C3 on C4 axial; C5 on C4 equatorial; C10 on C14 equatorial; O15 on C14 axial | 0.000 |
| 2 | C9-C10-N11-O12 -143°; C10-C14-O15-C16 -63°; C3 on C4 axial; C5 on C4 equatorial; C10 on C14 equatorial; O15 on C14 axial | 0.158 |
| 3 | C9-C10-N11-O12 30°; C10-C14-O15-C16 -74° | 0.175 |
| 4 | C9-C10-N11-O12 -128°; C10-C14-O15-C16 -154°; C3 on C4 axial; C5 on C4 equatorial; C10 on C14 equatorial; O15 on C14 axial | 0.210 |

CC#C[C@]12C[C@H](Cl)OC[C@@H]([N+](=O)[O-])[C@@]1(OC)CSCN2:

| conformer | shape | energy above the lowest (eV) |
| --- | --- | --- |
| 1 | C9-C10-N11-O12 42°; C10-C14-O15-C16 82°; C3 on C4 axial; C5 on C4 equatorial; C10 on C14 axial; O15 on C14 equatorial; hydrogen bond N20-H···O8 2.28 Å | 0.000 |
| 2 | C9-C10-N11-O12 -132°; C10-C14-O15-C16 179°; C3 on C4 axial; C5 on C4 equatorial; C10 on C14 axial; O15 on C14 equatorial; hydrogen bond N20-H···O8 2.27 Å; hydrogen bond N20-H···O13 2.19 Å | 0.113 |
| 3 | C9-C10-N11-O12 -143°; C10-C14-O15-C16 83°; C3 on C4 axial; C5 on C4 equatorial; C10 on C14 axial; O15 on C14 equatorial | 0.243 |
| 4 | C9-C10-N11-O12 -145°; C10-C14-O15-C16 -67°; C3 on C4 axial; C5 on C4 equatorial; C10 on C14 axial; O15 on C14 equatorial; hydrogen bond N20-H···O8 2.21 Å | 0.284 |
| 5 | C9-C10-N11-O12 -141°; C10-C14-O15-C16 -56° | 0.372 |